Enthalpies of isomers, calculated (isolated molecules, 298.15 K):

C4H10N2OSi (±1.5 kJ/mol):

isomer: enthalpy above the lowest of these (kJ/mol)
CC(=O)N[C@H]1C[N@]1[SiH3]: 0.0
CC(=O)N[C@H]1N[C@@H]1[SiH3]: 47.8
CC(=O)N[N@]1C[C@H]1[SiH3]: 153.2

C7H10BrNO2 (±0.9 kJ/mol):

NC(=O)[C@H]1C[C@H](Br)CCC1=O: 0.0
NC(=O)[C@H]1C[C@@H](Br)CCC1=O: 4.0

C9H17NO (±0.9 kJ/mol):

C1CC[C@H]2COCN[C@@H]2CC1: 0.0
C1CC[C@H]2COCN[C@H]2CC1: 8.9

C8H16N2O2 (±2 kJ/mol):

CN[C@H](O)[C@H]1C[C@@H]1N(C)C(C)=O: 0.0
C=C[C@H](OC)[C@@H]1CCO[C@H](N)N1: 41.5
OCC[C@H]1CC[C@H](/C=N\O)CN1: 96.0